Bonds broken and formed (computed, isolated molecules, 298.15 K, bond dissociation enthalpies in kJ/mol, ±2 kJ/mol)

ON=Cc1ccccc1 + Cl → Clc1ccccc1 + C=NO: ΔH 54.2 kJ/mol
  broken: C-C in ON=Cc1ccccc1 468.9, Cl-H in Cl 431.1
  formed: C-Cl in Clc1ccccc1 405.4, C-H in C=NO 440.4